**Hydrolysis of the C(=O)-O bond with O by substituent, computed (isolated molecules, 298.15 K, from a machine-learned potential, ±0.04 eV)**

substituent,molecule,product,reaction enthalpy (eV)
chloro,O=C(OCCl)c1cccc(Cl)c1,O=C(O)c1cccc(Cl)c1 + OCCl,-0.034
H,O=C(OCCl)c1ccccc1,O=C(O)c1ccccc1 + OCCl,-0.028
vinyl,C=Cc1cccc(C(=O)OCCl)c1,C=Cc1cccc(C(=O)O)c1 + OCCl,0.028
methoxy,COc1cccc(C(=O)OCCl)c1,COc1cccc(C(=O)O)c1 + OCCl,0.031
benzyl,O=C(OCCl)c1cccc(Cc2ccccc2)c1,O=C(O)c1cccc(Cc2ccccc2)c1 + OCCl,0.031